## Electron affinities of radicals (computed, isolated molecules, 298.15 K, ±0.02 eV)

radical	anion	electron affinity (eV)
[CH2]S(=O)(=O)CC=NCBr	[CH2-]S(=O)(=O)CC=NCBr	2.609